## Computed bonds broken and formed (gas phase, 298.15 K, bond dissociation enthalpies in kJ/mol, from a machine-learned potential, ±2 kJ/mol)

Fc1cc(Br)no1 + S -> Fc1cc(S)no1 + Br; broken C-Br in Fc1cc(Br)no1 345.3, S-H in S 380.5; formed C-S in Fc1cc(S)no1 383.6, Br-H in Br 364.7; ΔH 725.8 - 748.3 = -22.5 kJ/mol

CSCC=CS(C)(=O)=O + BrBr -> CS(=O)(=O)C=CBr + CSCBr; broken C-C in CSCC=CS(C)(=O)=O 397.3, Br-Br in BrBr 192.5; formed C-Br in CS(=O)(=O)C=CBr 330.9, C-Br in CSCBr 262.0; ΔH 589.8 - 592.9 = -3.1 kJ/mol

CC(S)CCC#N + Br -> CC(Br)CCC#N + S; broken C-S in CC(S)CCC#N 311.9, Br-H in Br 364.7; formed C-Br in CC(Br)CCC#N 299.7, S-H in S 380.5; ΔH 676.6 - 680.2 = -3.6 kJ/mol

CC(=O)OCSCO + CCl -> COCSCOC(C)=O + Cl; broken O-H in CC(=O)OCSCO 449.3, C-Cl in CCl 349.7; formed O-C in COCSCOC(C)=O 346.8, H-Cl in Cl 431.1; ΔH 799.0 - 777.9 = 21.1 kJ/mol